Computed conformers (isolated molecules, atoms numbered as in the SMILES, hydrogens last, ±0.1 kcal/mol)

CNc1cc(C)c(NC)c(CN)c1C(=O)OC:

| conformer | shape | energy above the lowest (kcal/mol) |
| --- | --- | --- |
| 1 | C1-N2-C3-C4 -13°; C5-C7-N8-C9 79°; C7-C10-C11-N12 -74°; C10-C11-N12-H32 -62°; C10-C13-C14-O15 146°; hydrogen bond N2-H···O15 1.97 Å; hydrogen bond N8-H···N12 2.26 Å | 0.00 |
| 2 | C1-N2-C3-C4 13°; C5-C7-N8-C9 -80°; C7-C10-C11-N12 75°; C10-C11-N12-H32 64°; C10-C13-C14-O15 40°; hydrogen bond N8-H···N12 2.29 Å | 1.08 |
| 3 | C1-N2-C3-C4 11°; C5-C7-N8-C9 96°; C7-C10-C11-N12 89°; C10-C11-N12-H32 -172°; C10-C13-C14-O15 -144°; hydrogen bond N2-H···O15 1.95 Å | 2.05 |
| 4 | C1-N2-C3-C4 -12°; C5-C7-N8-C9 -94°; C7-C10-C11-N12 64°; C10-C11-N12-H32 59°; C10-C13-C14-O15 136°; hydrogen bond N2-H···O15 2.01 Å | 3.16 |
| 5 | C1-N2-C3-C4 -12°; C5-C7-N8-C9 -106°; C7-C10-C11-N12 -97°; C10-C11-N12-H32 48°; C10-C13-C14-O15 -42°; hydrogen bond N12-H···O15 2.15 Å | 3.93 |

NCC(=O)NC[SiH3]:

| conformer | shape | energy above the lowest (kcal/mol) |
| --- | --- | --- |
| 1 | H8-N1-C2-C3 87°; N1-C2-C3-O4 -168°; C2-C3-N5-C6 176°; C3-N5-C6-Si7 -94° | 0.00 |
| 2 | H8-N1-C2-C3 48°; N1-C2-C3-O4 -20°; C2-C3-N5-C6 176°; C3-N5-C6-Si7 -119° | 2.16 |
| 3 | H8-N1-C2-C3 54°; N1-C2-C3-O4 -4°; C2-C3-N5-C6 -177°; C3-N5-C6-Si7 92° | 2.27 |
| 4 | H8-N1-C2-C3 -63°; N1-C2-C3-O4 -179°; C2-C3-N5-C6 179°; C3-N5-C6-Si7 -121° | 3.21 |
| 5 | H8-N1-C2-C3 -61°; N1-C2-C3-O4 179°; C2-C3-N5-C6 -177°; C3-N5-C6-Si7 94° | 3.24 |

Cc1cc2cccc(Cc3ccccc3)c2[nH]1:

| conformer | shape | energy above the lowest (kcal/mol) |
| --- | --- | --- |
| 1 | C7-C8-C9-C10 129°; C8-C9-C10-C11 -49° | 0.00 |
| 2 | C7-C8-C9-C10 132°; C8-C9-C10-C11 -49° | 0.01 |
| 3 | C7-C8-C9-C10 0°; C8-C9-C10-C11 -86° | 2.11 |
| 4 | C7-C8-C9-C10 12°; C8-C9-C10-C11 78° | 2.20 |

C[C@@H](O[N+](=O)[O-])C(=O)O:

| conformer | shape | energy above the lowest (kcal/mol) |
| --- | --- | --- |
| 1 | C1-C2-O3-N4 -174°; C2-O3-N4-O5 6°; C1-C2-C7-O8 -101°; C2-C7-O9-H14 -178° | 0.00 |
| 2 | C1-C2-O3-N4 72°; C2-O3-N4-O5 -176°; C1-C2-C7-O8 23°; C2-C7-O9-H14 -178° | 1.87 |
| 3 | C1-C2-O3-N4 -85°; C2-O3-N4-O5 176°; C1-C2-C7-O8 13°; C2-C7-O9-H14 -178° | 2.60 |
| 4 | C1-C2-O3-N4 72°; C2-O3-N4-O5 -2°; C1-C2-C7-O8 -152°; C2-C7-O9-H14 176° | 2.68 |
| 5 | C1-C2-O3-N4 -81°; C2-O3-N4-O5 175°; C1-C2-C7-O8 -117°; C2-C7-O9-H14 -180° | 3.09 |